Reaction enthalpies from bond strengths (computed, gas phase, 298.15 K, bond dissociation enthalpies in kcal/mol, ±0.5 kcal/mol)

C#CCOc1nncs1 + chloromethane, CCl → CCOc1nncs1 + chloroacetylene, C#CCl
Broken: C-C in C#CCOc1nncs1 121.6, C-Cl in chloromethane, CCl 83.6
Formed: C-C in CCOc1nncs1 91.5, C-Cl in chloroacetylene, C#CCl 109.6
ΔH = 205.2 - 201.1 = 4.1 kcal/mol

O=C(O)C(CO)c1ccco1 + methane, C → methanol, CO + CC(C(=O)O)c1ccco1
Broken: O-C in O=C(O)C(CO)c1ccco1 96.0, C-H in methane, C 104.7
Formed: O-C in methanol, CO 91.8, C-H in CC(C(=O)O)c1ccco1 103.0
ΔH = 200.7 - 194.8 = 5.9 kcal/mol

O=Cc1ccncc1S + hydrogen peroxide, OO → water, O + O=C(O)c1ccncc1S
Broken: H-C in O=Cc1ccncc1S 91.8, O-O in hydrogen peroxide, OO 50.1
Formed: H-O in water, O 118.6, C-O in O=C(O)c1ccncc1S 109.5
ΔH = 141.9 - 228.1 = -86.2 kcal/mol